# Conformers (calculated, gas phase, atoms numbered as in the SMILES, hydrogens last, ±0.1 kcal/mol)

## CN(C)/C=C(/NN)c1ccccc1

conformer: shape | ΔE (kcal/mol)
- 1: C1-N2-C4-C5 -59°; C4-C5-N6-N7 116°; C5-N6-N7-H22 86°; C4-C5-C8-C9 -36° | 0.00
- 2: C1-N2-C4-C5 161°; C4-C5-N6-N7 18°; C5-N6-N7-H22 35°; C4-C5-C8-C9 137° | 0.17
- 3: C1-N2-C4-C5 -68°; C4-C5-N6-N7 13°; C5-N6-N7-H22 -159°; C4-C5-C8-C9 141° | 1.85
- 4: C1-N2-C4-C5 -27°; C4-C5-N6-N7 -23°; C5-N6-N7-H22 85°; C4-C5-C8-C9 102° | 2.91

## O=C(Oc1ccno1)c1cccc2c1CCSC2

- 1: O1-C2-O3-C4 2°; C2-O3-C4-C5 3°; O1-C2-C9-C10 -154° | 0.00
- 2: O1-C2-O3-C4 -3°; C2-O3-C4-C5 -2°; O1-C2-C9-C10 152° | 0.04
- 3: O1-C2-O3-C4 3°; C2-O3-C4-C5 0°; O1-C2-C9-C10 35° | 1.16
- 4: O1-C2-O3-C4 -2°; C2-O3-C4-C5 5°; O1-C2-C9-C10 -32° | 1.30
- 5: O1-C2-O3-C4 -1°; C2-O3-C4-C5 -6°; O1-C2-C9-C10 -6° | 2.18

## O=C(C[N+](=O)[O-])OCOc1ccccc1

- 1: O1-C2-C3-N4 170°; C2-C3-N4-O5 94°; O1-C2-O7-C8 4°; C2-O7-C8-O9 80°; O7-C8-O9-C10 76° | 0.00
- 2: O1-C2-C3-N4 8°; C2-C3-N4-O5 84°; O1-C2-O7-C8 5°; C2-O7-C8-O9 82°; O7-C8-O9-C10 76° | 0.35
- 3: O1-C2-C3-N4 5°; C2-C3-N4-O5 -91°; O1-C2-O7-C8 6°; C2-O7-C8-O9 82°; O7-C8-O9-C10 74° | 0.35
- 4: O1-C2-C3-N4 129°; C2-C3-N4-O5 -44°; O1-C2-O7-C8 -6°; C2-O7-C8-O9 -179°; O7-C8-O9-C10 78° | 0.60

## CC(C)[C@@H]1C(=O)OC[C@H]1N(C)C

- 1: C1-C2-C4-C5 -172°; C8-C9-N10-C11 -171° | 0.00
- 2: C1-C2-C4-C5 -172°; C8-C9-N10-C11 -73° | 0.41
- 3: C1-C2-C4-C5 -78°; C8-C9-N10-C11 176° | 0.59
- 4: C1-C2-C4-C5 -69°; C8-C9-N10-C11 53° | 0.87
- 5: C1-C2-C4-C5 70°; C8-C9-N10-C11 -66° | 1.56

## CC(=O)Oc1cc(S)nc(C(C)(C)C)c1

- 1: C1-C2-O4-C5 178°; C2-O4-C5-C6 129°; C6-C7-S8-H20 -179°; N9-C10-C11-C12 -179° | 0.00
- 2: C1-C2-O4-C5 -179°; C2-O4-C5-C6 47°; C6-C7-S8-H20 179°; N9-C10-C11-C12 179° | 0.17
- 3: C1-C2-O4-C5 178°; C2-O4-C5-C6 129°; C6-C7-S8-H20 0°; N9-C10-C11-C12 179° | 0.84
- 4: C1-C2-O4-C5 -179°; C2-O4-C5-C6 -130°; C6-C7-S8-H20 179°; N9-C10-C11-C12 1° | 0.97
- 5: C1-C2-O4-C5 -179°; C2-O4-C5-C6 51°; C6-C7-S8-H20 -1°; N9-C10-C11-C12 -1° | 1.89

## CN[C@@]1(C(=O)O)S[C@@]1(Cl)C(C)(C)C[C@@](C)(CCl)CS(C)(=O)=O

- 1: C1-N2-C3-C4 -72°; N2-C3-C4-O5 142°; C3-C4-O6-H27 8°; S7-C8-C10-C11 -81°; C8-C10-C13-C14 167°; hydrogen bond O6-H···N2 2.06 Å | 0.00
- 2: C1-N2-C3-C4 -71°; N2-C3-C4-O5 -43°; C3-C4-O6-H27 179°; S7-C8-C10-C11 161°; C8-C10-C13-C14 -158° | 0.15
- 3: C1-N2-C3-C4 -67°; N2-C3-C4-O5 124°; C3-C4-O6-H27 -180°; S7-C8-C10-C11 42°; C8-C10-C13-C14 -68° | 0.46
- 4: C1-N2-C3-C4 -69°; N2-C3-C4-O5 131°; C3-C4-O6-H27 180°; S7-C8-C10-C11 42°; C8-C10-C13-C14 -63° | 0.61
- 5: C1-N2-C3-C4 -64°; N2-C3-C4-O5 120°; C3-C4-O6-H27 179°; S7-C8-C10-C11 151°; C8-C10-C13-C14 166° | 1.35